Bond dissociation enthalpies of CC(C)CC#N, calculated (isolated molecules, 298.15 K, from a machine-learned potential, ±1.8 kJ/mol)

bond	radicals formed	bond dissociation enthalpy (kJ/mol)
C-C	[CH3] + C[CH]CC#N	377
C-C	C[CH]C + [CH2]C#N	346
C-C	[CH2]C(C)C + [C]#N	511
C-H	[CH2]C(C)CC#N + [H]	428
C-H	C[C](C)CC#N + [H]	410
C-H	CC(C)[CH]C#N + [H]	393